Electron affinities of radicals (calculated, isolated molecules, 298.15 K, ±0.5 kcal/mol)

radical	anion	electron affinity (kcal/mol)
CN(CC(C)(C)C)C(=O)[CH]N	CN(CC(C)(C)C)C(=O)[CH-]N	21.7
CN(CC(C)(C)C)C(=O)C[NH]	CN(CC(C)(C)C)C(=O)C[NH-]	27.7